# Calculated enthalpies of homolysis (gas phase, 298.15 K, machine-learned potential, ±1.8 kJ/mol)

## C#CCC=[N+](C)[O-]

bond  radicals formed                              enthalpy of homolysis (kJ/mol)
C-H   C#C[CH]C=[N+](C)[O-] + [H] (hydrogen atom)   299.0
C-H   C#CCC=[N+]([CH2])[O-] + [H] (hydrogen atom)  399.9
C-C   C#C[CH2] + [CH]=[N+](C)[O-]                  400.6
C-C   [C]#C + [CH2]C=[N+](C)[O-]                   418.2
C-H   C#CC[C]=[N+](C)[O-] + [H] (hydrogen atom)    480.7
C-H   [C]#CCC=[N+](C)[O-] + [H] (hydrogen atom)    558.8

## C#CCS

bond  radicals formed                     enthalpy of homolysis (kJ/mol)
C-S   C#C[CH2] + [SH] (sulfanyl radical)  257.2
C-H   C#C[CH]S + [H] (hydrogen atom)      349.4
S-H   C#CC[S] + [H] (hydrogen atom)       366.5
C-C   [C]#C + [CH2]S                      487.9
C-H   [C]#CCS + [H] (hydrogen atom)       558.2

## CCC1CC(O)CO1

bond  radicals formed                           enthalpy of homolysis (kJ/mol)
C-C   [CH2]C (ethyl radical) + OC1C[CH]OC1      356.3
C-C   [CH3] (methyl radical) + [CH2]C1CC(O)CO1  380.2
C-H   CCC1CC(O)[CH]O1 + [H] (hydrogen atom)     387.7
C-H   CC[C]1CC(O)CO1 + [H] (hydrogen atom)      390.6
C-O   CCC1C[CH]CO1 + [OH] (hydroxyl radical)    394.7
C-H   CCC1C[C](O)CO1 + [H] (hydrogen atom)      402.8
C-H   CCC1[CH]C(O)CO1 + [H] (hydrogen atom)     413.6
C-H   C[CH]C1CC(O)CO1 + [H] (hydrogen atom)     417.3
C-H   [CH2]CC1CC(O)CO1 + [H] (hydrogen atom)    425.5
O-H   CCC1CC([O])CO1 + [H] (hydrogen atom)      442.6

## ClC1C=CCC=C1

bond  radicals formed                        enthalpy of homolysis (kJ/mol)
C-Cl  [Cl] (chlorine atom) + [CH]1C=CCC=C1   255.3
C-H   ClC1C=C[CH]C=C1 + [H] (hydrogen atom)  314.1
C-H   Cl[C]1C=CCC=C1 + [H] (hydrogen atom)   316.6
C-H   ClC1C=[C]CC=C1 + [H] (hydrogen atom)   461.4
C-H   ClC1[C]=CCC=C1 + [H] (hydrogen atom)   467.8